# Calculated isomers (gas phase, 298.15 K)

## C9H15Cl (±0.2 kcal/mol)

isomer	relative enthalpy (kcal/mol)
CC[C@H]1CCC=C[C@@H]1CCl	0.0
CC[C@H]1CCC=C[C@H]1CCl	0.7

## C12H13FO3 (±0.7 kcal/mol)

isomer	relative enthalpy (kcal/mol)
O=C(/C=C/CCO)OCc1ccc(F)cc1	0.0
COCCOC(=O)/C=C/c1ccc(F)cc1	7.7

## C10H16O2 (±0.2 kcal/mol)

isomer	relative enthalpy (kcal/mol)
CC[C@H]1CC[C@H](CC(C)=O)C1=O	0.0
CC[C@H]1CC[C@@H](CC(C)=O)C1=O	1.0